**Computed bonds broken and formed (gas phase, 298.15 K, bond dissociation enthalpies in kcal/mol, ±0.5 kcal/mol)**

C=CCC(C)(O)O + OO -> C=CCO + CC(O)(O)O: ΔH -57.1 kcal/mol
  broken: C-C in C=CCC(C)(O)O 75.4, O-O in OO 50.1
  formed: C-O in C=CCO 79.2, C-O in CC(O)(O)O 103.4

C=COC(=O)CC#CC + [H][H] -> C + C#CCC(=O)OC=C: ΔH -7.9 kcal/mol
  broken: C-C in C=COC(=O)CC#CC 126.5, H-H in [H][H] 104.1
  formed: C-H in C 104.7, C-H in C#CCC(=O)OC=C 133.8